Tautomers, computed (gas phase, 298.15 K, ±0.5 kcal/mol):

tautomer A: tautomer B | ΔH (A to B) (kcal/mol) | ΔG (A to B) (kcal/mol) | B at equilibrium (%)
- N#Cc1coc(C(=N)O)n1: N#Cc1coc(C(N)=O)n1 | -13.0 | -13.4 | >99
- N#CC1=COC(=Cc2ccccc2)N1: N#Cc1coc(Cc2ccccc2)n1 | -20.8 | -20.9 | >99
- N#Cc1coc(=N)[nH]1: N#Cc1coc(N)n1 | -11.5 | -10.7 | >99